Computed bond dissociation enthalpy by substituent (isolated molecules, 298.15 K, machine-learned potential, ±0.6 kcal/mol):

| substituent | molecule | product | bond dissociation enthalpy (kcal/mol) |
| --- | --- | --- | --- |
| carboxymethyl | CS(=O)(=O)CC(N)(C#N)CC(=O)O | CS(=O)(=O)[CH]C(N)(C#N)CC(=O)O + [H] | 101.6 |
| 4-aminophenyl | CS(=O)(=O)CC(N)(C#N)c1ccc(N)cc1 | CS(=O)(=O)[CH]C(N)(C#N)c1ccc(N)cc1 + [H] | 103.0 |
| H | CS(=O)(=O)CC(N)C#N | CS(=O)(=O)[CH]C(N)C#N + [H] | 103.0 |
| methoxycarbonyl | COC(=O)C(N)(C#N)CS(C)(=O)=O | COC(=O)C(N)(C#N)[CH]S(C)(=O)=O + [H] | 102.6 |
| vinyl | C=CC(N)(C#N)CS(C)(=O)=O | C=CC(N)(C#N)[CH]S(C)(=O)=O + [H] | 100.8 |
| methoxymethyl | COCC(N)(C#N)CS(C)(=O)=O | COCC(N)(C#N)[CH]S(C)(=O)=O + [H] | 103.5 |